## Electron affinities of radicals, calculated (gas phase, 298.15 K, from a machine-learned potential, ±0.02 eV)

radical	anion	electron affinity (eV)
CC(CC[S])c1ccccc1	CC(CC[S-])c1ccccc1	2.194
C[N]C1CCC(OC)C1	C[N-]C1CCC(OC)C1	0.889
CCCCC(C)[O]	CCCCC(C)[O-]	1.984
[CH2]C(=O)CC=NCN(C)C	[CH2-]C(=O)CC=NCN(C)C	2.169
CC(=O)[CH]C=NCN(C)C	CC(=O)[CH-]C=NCN(C)C	2.428
N#CC(=O)[C]1CC1	N#CC(=O)[C-]1CC1	2.646